**Calculated heats of reaction (gas phase, 298.15 K, machine-learned potential, ±3 kJ/mol)**

| reaction | ΔH (kJ/mol) |
| --- | --- |
| O=C1OCC(c2ccc([N+](=O)[O-])o2)C1c1ccco1 + O → O=C1OCC(c2ccco2)C1c1ccco1 + O[N+](=O)[O-] | 104.9 |
| O=C1OCC(c2ccc(Cl)o2)C1c1ccncc1 + Cl → O=C1OCC(c2ccco2)C1c1ccncc1 + ClCl | 109.7 |
| O=C1OCC(c2sccc2Cl)C1[N+](=O)[O-] + Cl → O=C1OCC(c2cccs2)C1[N+](=O)[O-] + ClCl | 116.0 |
| O=C1OC(Cl)CC1B(O)O + Cl → O=C1OCCC1B(O)O + ClCl | 130.9 |
| O=C1OCCC1C(F)(F)Cl + Cl → O=C1OCCC1C(F)F + ClCl | 114.8 |
| CC1CCOC1=O + CCl → O=C1OCCC1CCl + C | -15.3 |
| O=C1OCCC1(Cl)CF + Cl → O=C1OCCC1CF + ClCl | 116.1 |
| CC1CCOC1=O + CO → O=C1OCCC1CO + C | -30.5 |